# Bonds broken and formed, calculated (gas phase, 298.15 K, bond dissociation enthalpies in kcal/mol, from a machine-learned potential, ±0.5 kcal/mol)

C=Cc1nc(C=O)c[nH]1 + bromine (BrBr) -> C=Cc1nc(Br)c[nH]1 + O=CBr
Broken: C-C in C=Cc1nc(C=O)c[nH]1 105.2, Br-Br in bromine (BrBr) 46.0
Formed: C-Br in C=Cc1nc(Br)c[nH]1 85.1, C-Br in O=CBr 67.7
ΔH = 151.2 - 152.8 = -1.6 kcal/mol

C=Cc1nc(CN)c[nH]1 + bromine (BrBr) -> C=Cc1nc(Br)c[nH]1 + NCBr
Broken: C-C in C=Cc1nc(CN)c[nH]1 102.1, Br-Br in bromine (BrBr) 46.0
Formed: C-Br in C=Cc1nc(Br)c[nH]1 85.1, C-Br in NCBr 68.1
ΔH = 148.1 - 153.2 = -5.1 kcal/mol

C=Cc1nc(CO)c[nH]1 + ammonia (N) -> C=Cc1nc(N)c[nH]1 + methanol (CO)
Broken: C-C in C=Cc1nc(CO)c[nH]1 106.2, N-H in ammonia (N) 107.2
Formed: C-N in C=Cc1nc(N)c[nH]1 108.5, C-H in methanol (CO) 96.0
ΔH = 213.4 - 204.5 = 8.9 kcal/mol